Electron affinities of radicals, computed (gas phase, 298.15 K, ±2 kJ/mol):

radical: anion | electron affinity (kJ/mol)
CN1CCOC(C[NH])C1: CN1CCOC(C[NH-])C1 | 88
O=C1OC(Cl)C[C]1F: O=C1OC(Cl)C[C-]1F | 209